Heats of reaction, calculated (isolated molecules, 298.15 K, ±0.5 kcal/mol):

| reaction | type | reaction enthalpy (kcal/mol) | ΔG (kcal/mol) | log10 K |
| --- | --- | --- | --- | --- |
| CC#C[SiH2]OC + methane, C ⇌ C#C[SiH2]OC + ethane, CC | exchange of groups with methane | 8.4 | 8.6 | -6.3 |
| CC#C[SiH2]OC + chlorine, ClCl ⇌ CC#C[SiH2]OCCl + hydrogen chloride, Cl | chlorination of a saturated carbon | -30.6 | -29.5 | 21.6 |
| CC#C[SiH2]OC + hydrogen, [H][H] ⇌ CC=C[SiH2]OC | hydrogenation of the C#C bond to C=C | -31.7 | -22.2 | 16.2 |
| CC#C[SiH2]OC + chlorine, ClCl ⇌ CO[SiH2]C#CCCl + hydrogen chloride, Cl | chlorination of a saturated carbon | -23.2 | -22.3 | 16.3 |
| CC#C[SiH2]OCN + chlorine, ClCl ⇌ CC#C[SiH2]OC(N)Cl + hydrogen chloride, Cl | chlorination of a saturated carbon | -34.2 | -33.0 | 24.2 |
| CC#C[SiH2]OCN + methane, C ⇌ C#C[SiH2]OCN + ethane, CC | exchange of groups with methane | 8.4 | 8.6 | -6.3 |
| CC#C[SiH2]OCN + hydrogen, [H][H] ⇌ CC=C[SiH2]OCN | hydrogenation of the C#C bond to C=C | -31.6 | -22.0 | 16.1 |
| CC#C[SiH2]OCN + chlorine, ClCl ⇌ NCO[SiH2]C#CCCl + hydrogen chloride, Cl | chlorination of a saturated carbon | -23.2 | -22.2 | 16.3 |
| CC(=O)CO[SiH3] + hydrogen, [H][H] ⇌ CC(O)CO[SiH3] | hydrogenation of the C=O bond | -16.5 | -7.6 | 5.5 |
| CC(=O)CO[SiH3] + chlorine, ClCl ⇌ O=C(CCl)CO[SiH3] + hydrogen chloride, Cl | chlorination of a saturated carbon | -24.2 | -23.3 | 17.0 |
| CC(=O)CO[SiH3] + methane, C ⇌ acetaldehyde, CC=O + CCO[SiH3] | exchange of groups with methane | 7.9 | 5.6 | -4.1 |
| CC(=O)CO[SiH3] + chlorine, ClCl ⇌ CC(=O)C(Cl)O[SiH3] + hydrogen chloride, Cl | chlorination of a saturated carbon | -31.1 | -30.3 | 22.2 |
| CC(=O)CO[SiH3] + methylamine, CN ⇌ CN=C(C)CO[SiH3] + water, O | imine formation with methylamine | 0.0 | 0.6 | -0.5 |
| CC(=O)CO[SiH3] + methane, C ⇌ acetone, CC(C)=O + CO[SiH3] | exchange of groups with methane | 4.2 | 1.5 | -1.1 |
| CC(=O)CO[SiH3] + hydroxylamine, NO ⇌ CC(CO[SiH3])=NO + water, O | oxime formation | -10.6 | -9.5 | 7.0 |
| CC(=O)CO[SiH3] + hydrogen cyanide, C#N ⇌ CC(O)(C#N)CO[SiH3] | addition of hydrogen cyanide to the carbonyl group | -12.5 | -1.0 | 0.8 |
| CC(=O)OCO[SiH3] + chlorine, ClCl ⇌ CC(=O)OC(Cl)O[SiH3] + hydrogen chloride, Cl | chlorination of a saturated carbon | -29.6 | -29.8 | 21.8 |
| CC(=O)OCO[SiH3] + water, O ⇌ acetic acid, CC(=O)O + OCO[SiH3] | hydrolysis of the C(=O)-O bond | 2.2 | 0.1 | -0.1 |
| CC(=O)OCO[SiH3] + methane, C ⇌ ethane, CC + O=COCO[SiH3] | exchange of groups with methane | 10.5 | 10.3 | -7.6 |
| CC(=O)OCO[SiH3] + chlorine, ClCl ⇌ O=C(CCl)OCO[SiH3] + hydrogen chloride, Cl | chlorination of a saturated carbon | -20.9 | -20.8 | 15.3 |
| CC(C)CO[SiH3] + chlorine, ClCl ⇌ CC(C)(Cl)CO[SiH3] + hydrogen chloride, Cl | chlorination of a saturated carbon | -33.4 | -32.4 | 23.8 |
| CC(C)CO[SiH3] + methane, C ⇌ isobutane, CC(C)C + CO[SiH3] | exchange of groups with methane | 6.1 | 4.7 | -3.4 |
| CC(C)CO[SiH3] + chlorine, ClCl ⇌ CC(C)C(Cl)O[SiH3] + hydrogen chloride, Cl | chlorination of a saturated carbon | -33.6 | -32.6 | 23.9 |
| CC(C)CO[SiH3] + methane, C ⇌ propane, CCC + CCO[SiH3] | exchange of groups with methane | 4.6 | 2.8 | -2.1 |
| CCCO[SiH3] + methane, C ⇌ ethane, CC + CCO[SiH3] | exchange of groups with methane | 2.7 | 1.8 | -1.4 |
| CCCO[SiH3] + chlorine, ClCl ⇌ CC(Cl)CO[SiH3] + hydrogen chloride, Cl | chlorination of a saturated carbon | -31.2 | -30.6 | 22.4 |
| CCCO[SiH3] + chlorine, ClCl ⇌ [SiH3]OCCCCl + hydrogen chloride, Cl | chlorination of a saturated carbon | -29.3 | -28.6 | 21.0 |
| CCO[SiH2]CCl + methane, C ⇌ ethane, CC + CO[SiH2]CCl | exchange of groups with methane | 6.0 | 5.1 | -3.7 |
| CCO[SiH2]CCl + water, O ⇌ CCO[SiH2]CO + hydrogen chloride, Cl | exchange of chlorine for hydroxyl | 9.3 | 9.7 | -7.1 |
| CCO[SiH2]CCl + chlorine, ClCl ⇌ ClCCO[SiH2]CCl + hydrogen chloride, Cl | chlorination of a saturated carbon | -27.3 | -26.9 | 19.7 |
| CCO[SiH2]CCl + chlorine, ClCl ⇌ CCO[SiH2]C(Cl)Cl + hydrogen chloride, Cl | chlorination of a saturated carbon | -26.3 | -25.5 | 18.7 |
| CC[SiH2]OC + chlorine, ClCl ⇌ CC[SiH2]OCCl + hydrogen chloride, Cl | chlorination of a saturated carbon | -31.9 | -30.6 | 22.4 |
| CC[SiH2]OC + chlorine, ClCl ⇌ CO[SiH2]CCCl + hydrogen chloride, Cl | chlorination of a saturated carbon | -29.2 | -28.8 | 21.1 |
| CC[SiH2]OC + methane, C ⇌ ethane, CC + CO[SiH2]C | exchange of groups with methane | -0.5 | -1.1 | 0.8 |